Enthalpies of isomers (calculated, isolated molecules, 298.15 K)

C5H10O4 (±0.4 kcal/mol)

isomer	ΔH relative to the lowest isomer listed (kcal/mol)
COCC(O)(O)[C@H]1CO1	53.3
COC(O)(O)C[C@H]1CO1	41.8
COC(O)(CC=O)OC	33.2
COCC(O)(O)CC=O	30.3
COCC(O)(O)C(C)=O	25.6
CO[C@](O)(CO)C(C)=O	25.4
COC(=O)[C@](C)(O)OC	18.5
CC(=O)C(O)(O)CCO	13.8
COC(O)(O)CC(C)=O	12.1
CO[C@](C)(O)CC(=O)O	3.1
COC(=O)CC(C)(O)O	1.2
CC(=O)CCC(O)(O)O	0.0

C7H12N2O (±0.5 kcal/mol)

isomer	ΔH relative to the lowest isomer listed (kcal/mol)
C#CCC(=O)N(C)CCN	41.0
C#CCCN(C)C(=O)CN	39.7
CC(C)CC(=O)CC=[N+]=[N-]	39.5
CCCN(C)C(=O)CC#N	2.7
CCN(C)C(=O)CCC#N	0.0

C15H23N3O3S2 (±0.3 kcal/mol)

isomer	ΔH relative to the lowest isomer listed (kcal/mol)
N[C@H]1CCC[C@]2(NS(=O)(=O)c3cccs3)C[C@H]3CNCO[C@@]32C1	39.2
N[C@H]1CCC[C@]2(NS(=O)(=O)c3cccs3)C[C@@H]3CNCO[C@]32C1	17.8
N[C@H]1CCC[C@]2(NS(=O)(=O)c3cccs3)C[C@H]3CNCO[C@]32C1	4.4
N[C@H]1CCC[C@]2(NS(=O)(=O)c3cccs3)C[C@@H]3CNCO[C@@]32C1	0.0

C15H20O2 (±0.7 kcal/mol)

isomer	ΔH relative to the lowest isomer listed (kcal/mol)
C=C[C@H](CCO)C[C@@H](C=C)Oc1ccccc1	60.4
O=C(CC1CCC1)C[C@H](O)Cc1ccccc1	35.7
O[C@H](c1ccccc1)[C@@]12CCC[C@@H]1CCOC2	25.8
Cc1ccc([C@H]2COC(=O)[C@@H]2C(C)(C)C)cc1	4.0
CC(=O)O[C@H]1CCC[C@@H](Cc2ccccc2)C1	0.0